## Computed enthalpies of homolysis (gas phase, 298.15 K, some bonds left out, ±0.5 kcal/mol)

### Oc1ccc(Br)o1

| bond | radicals formed | enthalpy of homolysis (kcal/mol) |
| --- | --- | --- |
| O-H | [O]c1ccc(Br)o1 + hydrogen atom ([H]) | 65.7 |
| C-O | hydroxyl radical ([OH]) + Brc1cc[c]o1 | 118.1 |
| C-H | Oc1c[c]c(Br)o1 + hydrogen atom ([H]) | 120.8 |
| C-H | Oc1[c]cc(Br)o1 + hydrogen atom ([H]) | 121.7 |

### CCOC1CCCC1S(=O)(=O)Nc1ncsn1

| bond | radicals formed | enthalpy of homolysis (kcal/mol) |
| --- | --- | --- |
| N-S | CCOC1CCCC1[S](=O)=O + [NH]c1ncsn1 | 66.0 |
| C-S | CCOC1[CH]CCC1 + O=[S](=O)Nc1ncsn1 | 78.0 |
| C-O | CC[O] + O=S(=O)(Nc1ncsn1)C1[CH]CCC1 | 85.6 |
| C-C | methyl radical ([CH3]) + [CH2]OC1CCCC1S(=O)(=O)Nc1ncsn1 | 87.5 |
| C-O | ethyl radical ([CH2]C) + [O]C1CCCC1S(=O)(=O)Nc1ncsn1 | 87.7 |
| C-H | CCO[C]1CCCC1S(=O)(=O)Nc1ncsn1 + hydrogen atom ([H]) | 93.3 |
| C-H | C[CH]OC1CCCC1S(=O)(=O)Nc1ncsn1 + hydrogen atom ([H]) | 95.2 |
| C-H | CCOC1CC[CH]C1S(=O)(=O)Nc1ncsn1 + hydrogen atom ([H]) | 98.5 |
| C-H | CCOC1CCC[C]1S(=O)(=O)Nc1ncsn1 + hydrogen atom ([H]) | 98.6 |
| C-H | CCOC1C[CH]CC1S(=O)(=O)Nc1ncsn1 + hydrogen atom ([H]) | 98.9 |
| C-H | CCOC1[CH]CCC1S(=O)(=O)Nc1ncsn1 + hydrogen atom ([H]) | 100.5 |
| N-H | CCOC1CCCC1S(=O)(=O)[N]c1ncsn1 + hydrogen atom ([H]) | 101.2 |
| C-H | [CH2]COC1CCCC1S(=O)(=O)Nc1ncsn1 + hydrogen atom ([H]) | 102.4 |
| C-N | CCOC1CCCC1S([NH])(=O)=O + [c]1ncsn1 | 107.8 |
| C-H | CCOC1CCCC1S(=O)(=O)Nc1n[c]sn1 + hydrogen atom ([H]) | 113.6 |

### CC(=O)CC1CCC=CC1c1ccc(C)cc1

| bond | radicals formed | enthalpy of homolysis (kcal/mol) |
| --- | --- | --- |
| C-H | CC(=O)CC1CCC=C[C]1c1ccc(C)cc1 + hydrogen atom ([H]) | 78.9 |
| C-H | CC(=O)CC1C[CH]C=CC1c1ccc(C)cc1 + hydrogen atom ([H]) | 84.1 |
| C-C | methyl radical ([CH3]) + Cc1ccc(C2C=CCCC2C[C]=O)cc1 | 84.5 |
| C-C | acetyl radical (C[C]=O) + [CH2]C1CCC=CC1c1ccc(C)cc1 | 84.5 |
| C-C | [CH2]C(C)=O + Cc1ccc(C2[CH]CCC=C2)cc1 | 84.8 |
| C-C | CC(=O)CC1[CH]C=CCC1 + Cc1cc[c]cc1 | 88.5 |
| C-H | [CH2]c1ccc(C2C=CCCC2CC(C)=O)cc1 + hydrogen atom ([H]) | 89.3 |
| C-H | CC(=O)[CH]C1CCC=CC1c1ccc(C)cc1 + hydrogen atom ([H]) | 92.4 |
| C-H | [CH2]C(=O)CC1CCC=CC1c1ccc(C)cc1 + hydrogen atom ([H]) | 96.6 |
| C-H | CC(=O)C[C]1CCC=CC1c1ccc(C)cc1 + hydrogen atom ([H]) | 97.1 |
| C-H | CC(=O)CC1[CH]CC=CC1c1ccc(C)cc1 + hydrogen atom ([H]) | 98.3 |
| C-C | CC(=O)CC1CCC=CC1c1cc[c]cc1 + methyl radical ([CH3]) | 103.4 |
| C-H | CC(=O)CC1CC[C]=CC1c1ccc(C)cc1 + hydrogen atom ([H]) | 109.3 |
| C-H | CC(=O)CC1CCC=[C]C1c1ccc(C)cc1 + hydrogen atom ([H]) | 109.6 |
| C-H | CC(=O)CC1CCC=CC1c1[c]cc(C)cc1 + hydrogen atom ([H]) | 112.2 |
| C-H | CC(=O)CC1CCC=CC1c1c[c]c(C)cc1 + hydrogen atom ([H]) | 112.3 |

### CC#CCOP(OC)OC

| bond | radicals formed | enthalpy of homolysis (kcal/mol) |
| --- | --- | --- |
| C-O | [CH2]C#CC + COP([O])OC | 44.9 |
| C-O | CC#CCOP([O])OC + methyl radical ([CH3]) | 58.5 |
| C-H | CC#C[CH]OP(OC)OC + hydrogen atom ([H]) | 86.2 |
| C-H | [CH2]C#CCOP(OC)OC + hydrogen atom ([H]) | 91.2 |
| O-P | CC#CCO[P]OC + methoxy radical (C[O]) | 95.2 |
| O-P | CC#CC[O] + CO[P]OC | 96.0 |
| C-H | [CH2]OP(OC)OCC#CC + hydrogen atom ([H]) | 98.7 |
| C-C | [C]#CC + [CH2]OP(OC)OC | 120.3 |
| C-C | methyl radical ([CH3]) + [C]#CCOP(OC)OC | 126.2 |

### CC(C)C1COC(=O)C1

| bond | radicals formed | enthalpy of homolysis (kcal/mol) |
| --- | --- | --- |
| C-C | isopropyl radical (C[CH]C) + O=C1C[CH]CO1 | 87.0 |
| C-C | methyl radical ([CH3]) + C[CH]C1COC(=O)C1 | 88.8 |
| C-H | CC(C)C1[CH]C(=O)OC1 + hydrogen atom ([H]) | 96.0 |
| C-H | CC(C)C1[CH]OC(=O)C1 + hydrogen atom ([H]) | 97.1 |
| C-H | CC(C)[C]1COC(=O)C1 + hydrogen atom ([H]) | 97.6 |
| C-H | C[C](C)C1COC(=O)C1 + hydrogen atom ([H]) | 97.8 |
| C-H | [CH2]C(C)C1COC(=O)C1 + hydrogen atom ([H]) | 102.1 |

### CP(C)c1ccc(OCCO)nc1NN

| bond | radicals formed | enthalpy of homolysis (kcal/mol) |
| --- | --- | --- |
| N-N | CP(C)c1ccc(OCCO)nc1[NH] + amino radical ([NH2]) | 58.4 |
| C-P | methyl radical ([CH3]) + C[P]c1ccc(OCCO)nc1NN | 69.8 |
| C-O | CP(C)c1ccc([O])nc1NN + [CH2]CO | 70.4 |
| N-H | CP(C)c1ccc(OCCO)nc1[N]N + hydrogen atom ([H]) | 77.9 |
| N-H | CP(C)c1ccc(OCCO)nc1N[NH] + hydrogen atom ([H]) | 80.7 |
| C-N | CP(C)c1[c]nc(OCCO)cc1 + [NH]N | 86.8 |
| C-C | [CH2]Oc1ccc(P(C)C)c(NN)n1 + [CH2]O | 87.2 |
| C-P | C[P]C + NNc1[c]ccc(OCCO)n1 | 89.4 |
| C-H | CP(C)c1ccc(OC[CH]O)nc1NN + hydrogen atom ([H]) | 92.0 |
| C-H | [CH2]P(C)c1ccc(OCCO)nc1NN + hydrogen atom ([H]) | 96.6 |
| C-O | [CH2]COc1ccc(P(C)C)c(NN)n1 + hydroxyl radical ([OH]) | 96.6 |
| C-H | CP(C)c1ccc(O[CH]CO)nc1NN + hydrogen atom ([H]) | 98.8 |
| C-O | CP(C)c1cc[c]nc1NN + [O]CCO | 105.3 |
| O-H | CP(C)c1ccc(OCC[O])nc1NN + hydrogen atom ([H]) | 107.6 |
| C-H | CP(C)c1[c]cc(OCCO)nc1NN + hydrogen atom ([H]) | 110.8 |
| C-H | CP(C)c1c[c]c(OCCO)nc1NN + hydrogen atom ([H]) | 116.1 |

### Nc1csc2c1NCCC2

| bond | radicals formed | enthalpy of homolysis (kcal/mol) |
| --- | --- | --- |
| N-H | Nc1csc2c1[N]CCC2 + hydrogen atom ([H]) | 80.9 |
| C-H | Nc1csc2c1NCC[CH]2 + hydrogen atom ([H]) | 83.0 |
| N-H | [NH]c1csc2c1NCCC2 + hydrogen atom ([H]) | 84.5 |
| C-H | Nc1csc2c1N[CH]CC2 + hydrogen atom ([H]) | 91.1 |
| C-H | Nc1csc2c1NC[CH]C2 + hydrogen atom ([H]) | 100.3 |
| C-N | amino radical ([NH2]) + [c]1csc2c1NCCC2 | 105.4 |
| C-H | Nc1[c]sc2c1NCCC2 + hydrogen atom ([H]) | 118.1 |

### NCc1csc(F)n1

| bond | radicals formed | enthalpy of homolysis (kcal/mol) |
| --- | --- | --- |
| C-N | amino radical ([NH2]) + [CH2]c1csc(F)n1 | 73.8 |
| C-H | N[CH]c1csc(F)n1 + hydrogen atom ([H]) | 79.5 |
| C-C | [CH2]N + Fc1n[c]cs1 | 100.1 |
| N-H | [NH]Cc1csc(F)n1 + hydrogen atom ([H]) | 100.9 |
| C-H | NCc1[c]sc(F)n1 + hydrogen atom ([H]) | 118.7 |
| C-F | NCc1cs[c]n1 + fluorine atom ([F]) | 123.0 |